Conformers, calculated (isolated molecules, atoms numbered as in the SMILES, hydrogens last, from a machine-learned potential, ±0.4 kJ/mol):

**O=S(=O)(N[C@]12CCCO[C@H]1CCC[C@@H]2F)c1cccc2n[nH]nc12**

conformer	shape	relative energy (kJ/mol)
1	O1-S2-N4-C5 37°; S2-N4-C5-C6 51°; O1-S2-C16-C17 17°; N4 on C5 equatorial; C14 on C5 axial; C11 on C10 equatorial; N4 on C5 axial; C6 on C5 equatorial; O9 on C10 axial; F15 on C14 equatorial	0.00
2	O1-S2-N4-C5 -22°; S2-N4-C5-C6 -59°; O1-S2-C16-C17 -9°; N4 on C5 axial; C14 on C5 equatorial; C11 on C10 axial; N4 on C5 equatorial; C6 on C5 axial; O9 on C10 equatorial; F15 on C14 axial	17.18
3	O1-S2-N4-C5 169°; S2-N4-C5-C6 -79°; O1-S2-C16-C17 130°; N4 on C5 equatorial; C14 on C5 axial; C11 on C10 equatorial; N4 on C5 axial; C6 on C5 equatorial; O9 on C10 axial; F15 on C14 equatorial	18.62
4	O1-S2-N4-C5 128°; S2-N4-C5-C6 -58°; O1-S2-C16-C17 115°; N4 on C5 axial; C14 on C5 equatorial; C11 on C10 axial; N4 on C5 equatorial; C6 on C5 axial; O9 on C10 equatorial; F15 on C14 axial	24.91
5	O1-S2-N4-C5 38°; S2-N4-C5-C6 53°; O1-S2-C16-C17 16°	26.43

**CCOc1cnc(CC(C)=O)nc1S(N)(=O)=O**

conformer	shape	relative energy (kJ/mol)
1	C1-C2-O3-C4 -179°; C2-O3-C4-C5 -2°; N6-C7-C8-C9 100°; C7-C8-C9-C10 179°; N12-C13-S14-N15 9°	0.00
2	C1-C2-O3-C4 180°; C2-O3-C4-C5 0°; N6-C7-C8-C9 113°; C7-C8-C9-C10 -46°; N12-C13-S14-N15 -1°	0.67
3	C1-C2-O3-C4 -174°; C2-O3-C4-C5 -82°; N6-C7-C8-C9 96°; C7-C8-C9-C10 -176°; N12-C13-S14-N15 15°	3.21
4	C1-C2-O3-C4 -177°; C2-O3-C4-C5 -5°; N6-C7-C8-C9 -91°; C7-C8-C9-C10 -36°; N12-C13-S14-N15 -126°	10.17
5	C1-C2-O3-C4 -178°; C2-O3-C4-C5 -4°; N6-C7-C8-C9 -86°; C7-C8-C9-C10 -34°; N12-C13-S14-N15 -126°	10.23

**CC(C)(C)c1cccnc1[C@H]1CO1**

conformer	shape	relative energy (kJ/mol)
1	C1-C2-C5-C6 -127°; N9-C10-C11-C12 10°	0.00
2	C1-C2-C5-C6 21°; N9-C10-C11-C12 48°	0.87

**C=CC#CCc1cccs1**

conformer	shape	relative energy (kJ/mol)
1	C4-C5-C6-C7 -138°	0.00
2	C4-C5-C6-C7 -136°	0.23
3	C4-C5-C6-C7 -138°	0.23
4	C4-C5-C6-C7 -126°	0.40
5	C4-C5-C6-C7 137°	0.44